Enthalpies of isomers, computed (gas phase, 298.15 K)

C5H6N6O2S (±0.6 kcal/mol)

isomer: relative enthalpy (kcal/mol)
- O=S(=O)(Nc1nnc[nH]1)c1ncc[nH]1: 0.0
- O=S(=O)(Nc1nnn[nH]1)c1ccc[nH]1: 20.2
- O=S(=O)(Nc1ccc[nH]1)c1nn[nH]n1: 29.0

C7H9ClO2 (±0.2 kcal/mol)

- C=C/C=C(\CCl)C(=O)OC: 0.0
- C=C/C=C(/CCl)C(=O)OC: 1.1

C11H12OS (±0.2 kcal/mol)

- CSCC(=O)/C=C/c1ccccc1: 0.0
- CSCC(=O)/C=C\c1ccccc1: 4.5

C10H16O2 (±0.5 kcal/mol)

- O=C1CC[C@@H](CO)C[C@H]1C1CC1: 0.0
- CC#C[C@@H](O)CC(=O)CC(C)C: 16.7
- COC/C=C/C=C/C=C\CCO: 30.9
- C=C(CO/C=C\CCO)C1CC1: 40.0
- CCOC1(C#COC)CCCC1: 48.3

C11H15P (±0.5 kcal/mol)

- C=CCc1ccc(P(C)C)cc1: 0.0
- C=C(C)C[P@@H]Cc1ccccc1: 2.0
- C=CCC[P@@H]Cc1ccccc1: 6.3
- CC#C[C@H]1C=C[C@@H](P(C)C)C=C1: 43.5

C8H9ClO2 (±0.2 kcal/mol)

- C=C/C=C(\CC(C)=O)C(=O)Cl: 0.0
- C=C/C=C(/CC(C)=O)C(=O)Cl: 2.5